Bond strengths of CC(O)(O)CO, computed (isolated molecules, 298.15 K, ±1.8 kJ/mol)

bond,radicals formed,bond dissociation enthalpy (kJ/mol)
O-H,CC([O])(O)CO + [H],452
O-H,CC(O)(O)C[O] + [H],451
C-H,[CH2]C(O)(O)CO + [H],432
C-O,C[C](O)CO + [OH],423
C-O,[CH2]C(C)(O)O + [OH],412
C-H,CC(O)(O)[CH]O + [H],406
C-C,[CH3] + OC[C](O)O,384
C-C,C[C](O)O + [CH2]O,371